Reaction enthalpies from bond strengths (calculated, isolated molecules, 298.15 K, bond dissociation enthalpies in kJ/mol, ±2 kJ/mol):

CC(C=[N+]=[N-])CCl + water, O → [N-]=[N+]=CC(O)CCl + methane, C: ΔH 30 kJ/mol
  broken: C-C in CC(C=[N+]=[N-])CCl 274, O-H in water, O 496
  formed: C-O in [N-]=[N+]=CC(O)CCl 302, C-H in methane, C 438

NCCCCCC(N)=O + methane, C → CC(CCN)CCC(N)=O + hydrogen, [H][H]: ΔH 59 kJ/mol
  broken: C-H in NCCCCCC(N)=O 404, C-H in methane, C 438
  formed: C-C in CC(CCN)CCC(N)=O 348, H-H in hydrogen, [H][H] 435